Geometry of CNc1ccc2ccc(N)cc2c1C#CNNc1ncon1, C15H14N6O, calculated (gas phase, Å, at the energy minimum)

36
CNc1ccc2ccc(N)cc2c1C#CNNc1ncon1 C15H14N6O
C -1.367 -2.891 -2.609
H -3.382 -2.806 -2.822
N -2.587 3.175 1.073
C 0.975 -3.397 -2.324
C 2.426 -1.091 0.220
H 2.347 1.715 2.994
H -0.299 -4.436 -3.683
C -0.049 -1.601 -1.030
C 0.065 -0.572 -0.052
N -2.559 -3.138 -3.296
C -1.367 3.652 1.482
H 1.851 -3.983 -2.574
H -2.669 -4.091 -3.599
O 0.475 3.964 2.489
H -2.148 -1.299 -1.417
C 1.096 -2.370 -1.361
H 0.542 1.144 1.765
C 0.207 4.967 1.663
N -2.862 1.803 1.239
H 3.375 -0.898 0.697
H -2.864 3.513 0.166
H 3.437 1.169 1.723
C -1.902 0.939 0.808
C -1.275 -1.887 -1.672
N -0.602 3.058 2.363
N -0.900 4.857 1.009
N 1.402 0.710 1.471
C -0.220 -3.655 -2.939
H 0.924 5.768 1.612
C 2.559 0.898 2.310
C 1.294 -0.306 0.567
H 3.191 -2.678 -0.966
C 2.320 -2.087 -0.713
H 2.800 0.007 2.896
H -3.178 1.632 2.181
C -1.057 0.214 0.330

Rotational constants (GHz): 0.514, 0.163, 0.130